Electron affinities of radicals, calculated (gas phase, 298.15 K, ±0.02 eV)

radical: anion, electron affinity (eV)
CSN1CCC(C[O])C1: CSN1CCC(C[O-])C1, 2.340